Proton affinities, calculated (isolated molecules, 298.15 K, from a machine-learned potential, ±0.5 kcal/mol)

O=C(O)CCCF

ion formed: atom | proton affinity (kcal/mol)
- OC(=[OH+])CCCF: O | 198.4
- O=C([OH2+])CCCF: O | 179.0

O=CCCCBr

- [OH+]=CCCCBr: O | 193.0

O=CCCCC(F)F

- [OH+]=CCCCC(F)F: O | 194.4

O=CCCCC1CO1

- O=CCCCC1C[OH+]1: O | 210.3
- [OH+]=CCCCC1CO1: O | 203.6

O=CCCCCCO

- O=CCCCCC[OH2+]: O | 212.6
- OCCCCCC=[OH+]: O | 211.2

O=CCCCCF

- [OH+]=CCCCCF: O | 197.1

O=CCCCO

- OCCCC=[OH+]: O | 208.2

O=CCCCP(=O)(O)O

- O=CCCCP(O)(O)=[OH+]: O | 214.6

O=P(O)(O)OCCCF

- OP(O)(=[OH+])OCCCF: O | 209.9
- O=P(O)(O)[OH+]CCCF: O | 185.3
- O=P(O)([OH2+])OCCCF: O | 182.1

O=S(=O)(O)OCCCS

- O=S(=O)(O)OCCC[SH2+]: S | 194.2
- O=S(O)(=[OH+])OCCCS: O | 192.2